Isomers, computed (isolated molecules, 298.15 K)

C9H15BrO (±0.009 eV)

{"isomer": "CC(C)[C@@H]1CCC(=O)[C@@H](Br)C1", "enthalpy_above_the_lowest_of_these_ev": 0.000}
{"isomer": "CC(C)[C@@H]1CCC(=O)[C@H](Br)C1", "enthalpy_above_the_lowest_of_these_ev": 0.065}

C12H14FN (±0.01 eV)

{"isomer": "FC[C@@H]1CCC=C[C@H]1c1ccncc1", "enthalpy_above_the_lowest_of_these_ev": 0.000}
{"isomer": "FC[C@@H]1CCC=C[C@@H]1c1ccncc1", "enthalpy_above_the_lowest_of_these_ev": 0.028}

C15H22F3NO3 (±0.014 eV)

{"isomer": "O=C(C1CCC1)[C@@]12NCOC[C@@H]1CCCC[C@H]2OC(F)(F)F", "enthalpy_above_the_lowest_of_these_ev": 0.000}
{"isomer": "O=C(C1CCC1)[C@@]12NCOC[C@H]1CCCC[C@@H]2OC(F)(F)F", "enthalpy_above_the_lowest_of_these_ev": 0.074}
{"isomer": "O=C(C1CCC1)[C@@]12NCOC[C@@H]1CCCC[C@@H]2OC(F)(F)F", "enthalpy_above_the_lowest_of_these_ev": 0.164}
{"isomer": "O=C(C1CCC1)[C@@]12NCOC[C@H]1CCCC[C@H]2OC(F)(F)F", "enthalpy_above_the_lowest_of_these_ev": 0.179}

C14H21N3S (±0.012 eV)

{"isomer": "c1ncnc(CC[C@@H]2CCC[C@@H]3SCCC[C@@H]23)n1", "enthalpy_above_the_lowest_of_these_ev": 0.000}
{"isomer": "c1ncnc(CC[C@@H]2CCC[C@H]3SCCC[C@@H]23)n1", "enthalpy_above_the_lowest_of_these_ev": 0.032}
{"isomer": "c1ncnc(CC[C@@H]2CCC[C@H]3SCCC[C@H]23)n1", "enthalpy_above_the_lowest_of_these_ev": 0.297}
{"isomer": "c1ncnc(CC[C@@H]2CCC[C@@H]3SCCC[C@H]23)n1", "enthalpy_above_the_lowest_of_these_ev": 0.435}

C9H12O3S (±0.02 eV)

{"isomer": "C[C@@H](CS)OC(=O)Cc1ccco1", "enthalpy_above_the_lowest_of_these_ev": 0.000}
{"isomer": "COCCC(=O)OCc1cccs1", "enthalpy_above_the_lowest_of_these_ev": 0.277}
{"isomer": "CS(=O)(=O)/C=C/C=C/C=C/[C@@H]1CO1", "enthalpy_above_the_lowest_of_these_ev": 2.673}
{"isomer": "C=CO[C@@H](/C=C/C#CC)S(C)(=O)=O", "enthalpy_above_the_lowest_of_these_ev": 3.143}
{"isomer": "C=C[C@@H](C#CC)O/C=C/S(C)(=O)=O", "enthalpy_above_the_lowest_of_these_ev": 3.263}
{"isomer": "C#CC/C=C\\O[C@@H](C=C)S(C)(=O)=O", "enthalpy_above_the_lowest_of_these_ev": 3.449}

C12H16O2S (±0.011 eV)

{"isomer": "Oc1ccccc1S[C@@H]1CCCC[C@@H]1O", "enthalpy_above_the_lowest_of_these_ev": 0.000}
{"isomer": "Oc1ccccc1S[C@@H]1CCCC[C@H]1O", "enthalpy_above_the_lowest_of_these_ev": 0.114}

C6H9ClF3N (±0.009 eV)

{"isomer": "CN(/C=C/C(F)(F)F)CCCl", "enthalpy_above_the_lowest_of_these_ev": 0.000}
{"isomer": "CN(/C=C\\C(F)(F)F)CCCl", "enthalpy_above_the_lowest_of_these_ev": 0.214}

C16H21N3O3 (±0.014 eV)

{"isomer": "CC(=O)c1nccc(N(/C=C/[C@@H]2CCCCO2)C(C)=O)c1N", "enthalpy_above_the_lowest_of_these_ev": 0.000}
{"isomer": "CC(=O)c1nccc(N(/C=C\\[C@@H]2CCCCO2)C(C)=O)c1N", "enthalpy_above_the_lowest_of_these_ev": 0.088}